## Bonds broken and formed, computed (gas phase, 298.15 K, bond dissociation enthalpies in kJ/mol, ±2 kJ/mol)

O=CC(O)C(O)C1CC1 + methane (C) -> CC(O)C=O + hydroxymethylcyclopropane (OCC1CC1)
Broken: C-C in O=CC(O)C(O)C1CC1 284, C-H in methane (C) 438
Formed: C-C in CC(O)C=O 298, C-H in hydroxymethylcyclopropane (OCC1CC1) 394
ΔH = 722 - 692 = 30 kJ/mol

CCCOCOC + hydrogen chloride (Cl) -> COCOCCl + ethane (CC)
Broken: C-C in CCCOCOC 364, Cl-H in hydrogen chloride (Cl) 431
Formed: C-Cl in COCOCCl 350, C-H in ethane (CC) 423
ΔH = 795 - 773 = 22 kJ/mol

CC(C)CC(C)(C)C + hydrogen fluoride (F) -> CC(C)(C)CC(C)(C)F + hydrogen ([H][H])
Broken: C-H in CC(C)CC(C)(C)C 395, F-H in hydrogen fluoride (F) 570
Formed: C-F in CC(C)(C)CC(C)(C)F 471, H-H in hydrogen ([H][H]) 435
ΔH = 965 - 906 = 59 kJ/mol